Electron affinities of radicals, computed (gas phase, 298.15 K, machine-learned potential, ±2 kJ/mol)

radical	anion	electron affinity (kJ/mol)
[CH2]S(=O)(=O)NCS	[CH2-]S(=O)(=O)NCS	239
CS(=O)(=O)[N]CS	CS(=O)(=O)[N-]CS	311
CS(=O)(=O)NC[S]	CS(=O)(=O)NC[S-]	282
CSC[N]S(=O)(=O)CC(=O)O	CSC[N-]S(=O)(=O)CC(=O)O	342
CSCNS(=O)(=O)[CH]C(=O)O	CSCNS(=O)(=O)[CH-]C(=O)O	329
CSCNS(=O)(=O)CC([O])=O	CSCNS(=O)(=O)CC(=O)[O-]	435
CSC[N]S(=O)(=O)CC(C)(C)C	CSC[N-]S(=O)(=O)CC(C)(C)C	311
CSCNS(=O)(=O)[CH]C(C)(C)C	CSCNS(=O)(=O)[CH-]C(C)(C)C	211
CSC[N]S(=O)(=O)CC(C)=O	CSC[N-]S(=O)(=O)CC(C)=O	344
CSCNS(=O)(=O)[CH]C(C)=O	CSCNS(=O)(=O)[CH-]C(C)=O	317
[CH2]C(=O)CS(=O)(=O)NCSC	[CH2-]C(=O)CS(=O)(=O)NCSC	281